## Enthalpies of isomers (computed, isolated molecules, 298.15 K)

### C10H10FNO3 (±0.03 eV)

{"isomer": "O=CC[C@H](Cc1ccc(F)cc1)[N+](=O)[O-]", "delta_h_relative_to_the_lowest_isomer_listed_ev": 3.635}
{"isomer": "CC(=O)O/C(Cc1ccc(F)cc1)=N\\O", "delta_h_relative_to_the_lowest_isomer_listed_ev": 2.083}
{"isomer": "NCC(=O)OC(=O)Cc1ccc(F)cc1", "delta_h_relative_to_the_lowest_isomer_listed_ev": 0.509}
{"isomer": "O=CN(CC(=O)O)Cc1ccc(F)cc1", "delta_h_relative_to_the_lowest_isomer_listed_ev": 0.252}
{"isomer": "COc1cccc([C@H](C#N)C(O)O)c1F", "delta_h_relative_to_the_lowest_isomer_listed_ev": 1.647}
{"isomer": "CC(=O)C[C@H](F)c1ccc([N+](=O)[O-])cc1", "delta_h_relative_to_the_lowest_isomer_listed_ev": 3.408}
{"isomer": "CC(=O)OCNC(=O)c1cccc(F)c1", "delta_h_relative_to_the_lowest_isomer_listed_ev": 0.000}
{"isomer": "CC(=O)CN(C(=O)O)c1ccc(F)cc1", "delta_h_relative_to_the_lowest_isomer_listed_ev": 0.235}
{"isomer": "COC(=O)CNC(=O)c1cccc(F)c1", "delta_h_relative_to_the_lowest_isomer_listed_ev": 0.252}
{"isomer": "CC(=O)OCC(=O)Nc1cccc(F)c1", "delta_h_relative_to_the_lowest_isomer_listed_ev": 0.152}
{"isomer": "COC(=O)[C@H](F)NC(=O)c1ccccc1", "delta_h_relative_to_the_lowest_isomer_listed_ev": 0.306}
{"isomer": "COC(=O)C[C@H](N=O)c1ccc(F)cc1", "delta_h_relative_to_the_lowest_isomer_listed_ev": 2.921}

### C8H10O3 (±0.02 eV)

{"isomer": "CC#C[C@H](O)/C=C/C(=O)CO", "delta_h_relative_to_the_lowest_isomer_listed_ev": 0.000}
{"isomer": "C#C[C@H](O)/C=C/C(=O)CCO", "delta_h_relative_to_the_lowest_isomer_listed_ev": 0.194}
{"isomer": "C#CC(=O)/C=C/[C@H](O)COC", "delta_h_relative_to_the_lowest_isomer_listed_ev": 0.648}
{"isomer": "C#CCC(=O)/C=C\\[C@H](O)CO", "delta_h_relative_to_the_lowest_isomer_listed_ev": 0.088}

### C6H10O3 (±0.008 eV)

{"isomer": "O=CC[C@H](O)C[C@H]1CO1", "delta_h_relative_to_the_lowest_isomer_listed_ev": 0.000}
{"isomer": "O=CC[C@H](O)C[C@@H]1CO1", "delta_h_relative_to_the_lowest_isomer_listed_ev": 0.010}

### C7H8BrN (±0.018 eV)

{"isomer": "CCc1ccc(Br)cn1", "delta_h_relative_to_the_lowest_isomer_listed_ev": 0.034}
{"isomer": "CCc1ccnc(Br)c1", "delta_h_relative_to_the_lowest_isomer_listed_ev": 0.009}
{"isomer": "CCc1cc(Br)ccn1", "delta_h_relative_to_the_lowest_isomer_listed_ev": 0.000}
{"isomer": "CCc1ccc(Br)nc1", "delta_h_relative_to_the_lowest_isomer_listed_ev": 0.045}
{"isomer": "CCc1cccnc1Br", "delta_h_relative_to_the_lowest_isomer_listed_ev": 0.020}